Computed conformers of O=C[C@H]([SiH3])/C=C/c1ccco1 (gas phase, atoms numbered as in the SMILES, hydrogens last, ±0.004 eV)

conformer	shape	relative energy (eV)
1	O1-C2-C3-Si4 100°; C2-C3-C5-C6 -149°; C5-C6-C7-C8 -179°	0.000
2	O1-C2-C3-Si4 -90°; C2-C3-C5-C6 -136°; C5-C6-C7-C8 -179°	0.017
3	O1-C2-C3-Si4 100°; C2-C3-C5-C6 -146°; C5-C6-C7-C8 9°	0.046
4	O1-C2-C3-Si4 -6°; C2-C3-C5-C6 35°; C5-C6-C7-C8 -180°	0.050
5	O1-C2-C3-Si4 -101°; C2-C3-C5-C6 -14°; C5-C6-C7-C8 179°	0.079